Isomers (computed, gas phase, 298.15 K)

**C15H25ClN2S3 (±1.3 kJ/mol)**

isomer                                              enthalpy above the lowest of these (kJ/mol)
C#C[C@@]1(CCl)S[C@](CS)(CN[C@@H]2CCCCS2)C[C@@H]1NC  16
C#C[C@@]1(CCl)S[C@@](CS)(CN[C@H]2CCCCS2)C[C@@H]1NC  4
C#C[C@@]1(CCl)S[C@@](CS)(CN[C@@H]2CCCCS2)C[C@H]1NC  4
C#C[C@@]1(CCl)S[C@@](CS)(CN[C@H]2CCCCS2)C[C@H]1NC   0

**C12H21N5 (±1.1 kJ/mol)**

isomer                               enthalpy above the lowest of these (kJ/mol)
CN(Cc1cccnn1)[C@@H]1CCC[C@H](NN)C1   4
CN(Cc1cccnn1)[C@@H]1CCC[C@@H](NN)C1  0

**C9H12N2O2 (±1 kJ/mol)**

isomer                       enthalpy above the lowest of these (kJ/mol)
C(=N/[C@@H]1CCCOC1)/c1ccon1  23
C(=N\[C@@H]1CCCOC1)/c1ccon1  0

**C7H11ClO (±0.8 kJ/mol)**

isomer                     enthalpy above the lowest of these (kJ/mol)
O=C[C@@H]1CCC[C@H](Cl)C1   2
O=C[C@@H]1CCC[C@@H](Cl)C1  0

**C15H23BN2O2S (±1.3 kJ/mol)**

isomer                                               enthalpy above the lowest of these (kJ/mol)
OB(O)[C@@H]1NC[C@H]2CC[C@@H](CSc3ccccc3)CN[C@@H]21   21
OB(O)[C@@H]1NC[C@@H]2CC[C@@H](CSc3ccccc3)CN[C@H]21   11
OB(O)[C@@H]1NC[C@@H]2CC[C@H](CSc3ccccc3)CN[C@@H]21   7
OB(O)[C@@H]1NC[C@@H]2CC[C@@H](CSc3ccccc3)CN[C@@H]21  0

**C16H22O8 (±1.4 kJ/mol)**

isomer                                                               enthalpy above the lowest of these (kJ/mol)
C#C[C@@H]1C[C@@H](C=O)[C@H](OC)[C@](CCO)(CC(=O)OC)[C@H](C(=O)O)O1    21
C#C[C@@H]1C[C@@H](C=O)[C@H](OC)[C@](CCO)(CC(=O)OC)[C@@H](C(=O)O)O1   17
C#C[C@@H]1C[C@@H](C=O)[C@@H](OC)[C@](CCO)(CC(=O)OC)[C@@H](C(=O)O)O1  6
C#C[C@@H]1C[C@@H](C=O)[C@@H](OC)[C@](CCO)(CC(=O)OC)[C@H](C(=O)O)O1   0

**C7H11FN2 (±1.9 kJ/mol)**

isomer                 enthalpy above the lowest of these (kJ/mol)
N#C[C@@](N)(CCF)C1CC1  134
C=CCC[C@@](N)(C#N)CF   108
CC(C)c1cc(CF)[nH]n1    60
CC(C)(C)c1cc(F)n[nH]1  50
CC(C)(C)c1nc(F)c[nH]1  0

**C12H15BrN2O3 (±1.2 kJ/mol)**

isomer                                   enthalpy above the lowest of these (kJ/mol)
CC(=O)[C@@H]1CNCC[C@H]1NC(=O)c1cocc1Br   2
CC(=O)[C@@H]1CNCC[C@@H]1NC(=O)c1cocc1Br  0